## Conformers (calculated, gas phase, atoms numbered as in the SMILES, hydrogens last, from a machine-learned potential, ±0.1 kcal/mol)

### CO[C@@H]([C@@H](CCO)[C@H]1[C@H](S(C)(=O)=O)[C@@]1(O)B(O)O)[Si](C)(C)C

conformer  shape                                                                                                                                                            ΔE (kcal/mol)
1          C1-O2-C3-C4 -74°; O2-C3-C4-C5 -161°; C3-C4-C5-C6 -140°; C4-C5-C6-O7 65°; C5-C6-O7-H32 -175°; hydrogen bond O15-H···O13 1.86 Å; hydrogen bond O18-H···O15 2.21 Å  0.00
2          C1-O2-C3-C4 -71°; O2-C3-C4-C5 -174°; C3-C4-C5-C6 64°; C4-C5-C6-O7 178°; C5-C6-O7-H32 65°; hydrogen bond O15-H···O13 1.86 Å; hydrogen bond O18-H···O15 2.22 Å     0.22
3          C1-O2-C3-C4 86°; O2-C3-C4-C5 71°; C3-C4-C5-C6 -171°; C4-C5-C6-O7 176°; C5-C6-O7-H32 173°; hydrogen bond O15-H···O18 2.23 Å                                       5.18
4          C1-O2-C3-C4 167°; O2-C3-C4-C5 -149°; C3-C4-C5-C6 -166°; C4-C5-C6-O7 -69°; C5-C6-O7-H32 -53°; hydrogen bond O15-H···O13 2.09 Å; hydrogen bond O17-H···O7 1.89 Å   5.25
5          C1-O2-C3-C4 142°; O2-C3-C4-C5 -178°; C3-C4-C5-C6 53°; C4-C5-C6-O7 177°; C5-C6-O7-H32 -178°; hydrogen bond O15-H···O13 1.98 Å                                     6.86

### CO[C@@H]([C@H](CCO)[C@@H]1[C@@H](S(C)(=O)=O)[C@]1(O)B(O)O)[Si](C)(C)C

conformer  shape                                                                                                                                                         ΔE (kcal/mol)
1          C1-O2-C3-C4 78°; O2-C3-C4-C5 39°; C3-C4-C5-C6 -179°; C4-C5-C6-O7 77°; C5-C6-O7-H32 73°; hydrogen bond O15-H···O7 2.04 Å; hydrogen bond O17-H···O15 2.23 Å     0.00
2          C1-O2-C3-C4 116°; O2-C3-C4-C5 66°; C3-C4-C5-C6 -71°; C4-C5-C6-O7 76°; C5-C6-O7-H32 -62°; hydrogen bond O7-H···O2 1.80 Å; hydrogen bond O15-H···O17 2.29 Å     1.64
3          C1-O2-C3-C4 81°; O2-C3-C4-C5 30°; C3-C4-C5-C6 170°; C4-C5-C6-O7 -174°; C5-C6-O7-H32 -67°; hydrogen bond O15-H···O12 1.90 Å; hydrogen bond O17-H···O15 2.12 Å  3.70
4          C1-O2-C3-C4 78°; O2-C3-C4-C5 -180°; C3-C4-C5-C6 -179°; C4-C5-C6-O7 -53°; C5-C6-O7-H32 -66°                                                                    5.01
5          C1-O2-C3-C4 157°; O2-C3-C4-C5 58°; C3-C4-C5-C6 164°; C4-C5-C6-O7 -65°; C5-C6-O7-H32 104°; hydrogen bond O7-H···O17 2.14 Å                                     6.21